## Calculated reaction enthalpies from bond strengths (isolated molecules, 298.15 K, bond dissociation enthalpies in kcal/mol, ±0.5 kcal/mol)

N#Cc1csc(C=O)n1 + N → Nc1csc(C=O)n1 + C#N; broken C-C in N#Cc1csc(C=O)n1 131.9, N-H in N 107.2; formed C-N in Nc1csc(C=O)n1 107.8, C-H in C#N 126.3; ΔH 239.1 - 234.1 = 5.0 kcal/mol

CCCCc1cccc(C(F)(F)F)c1 + [H][H] → Cc1cccc(C(F)(F)F)c1 + CCC; broken C-C in CCCCc1cccc(C(F)(F)F)c1 77.6, H-H in [H][H] 104.1; formed C-H in Cc1cccc(C(F)(F)F)c1 89.9, C-H in CCC 101.4; ΔH 181.7 - 191.3 = -9.6 kcal/mol